Computed bond dissociation enthalpies (isolated molecules, 298.15 K, from a machine-learned potential, ±0.02 eV)

CSC=CC=CC(=O)O

| bond | radicals formed | bond dissociation enthalpy (eV) |
| --- | --- | --- |
| C-S | methyl radical, [CH3] + O=C(O)C=CC=C[S] | 2.870 |
| C-S | C[S] + [CH]=CC=CC(=O)O | 3.827 |
| C-H | [CH2]SC=CC=CC(=O)O + hydrogen atom, [H] | 4.155 |
| C-H | CSC=[C]C=CC(=O)O + hydrogen atom, [H] | 4.454 |
| C-H | CSC=C[C]=CC(=O)O + hydrogen atom, [H] | 4.477 |
| C-H | CS[C]=CC=CC(=O)O + hydrogen atom, [H] | 4.570 |
| C-C | [CH]=CC=CSC + O=[C]O | 4.629 |
| C-O | CSC=CC=C[C]=O + hydroxyl radical, [OH] | 4.709 |
| O-H | CSC=CC=CC([O])=O + hydrogen atom, [H] | 4.740 |
| C-H | CSC=CC=[C]C(=O)O + hydrogen atom, [H] | 4.893 |
| C-C | [CH]=CSC + [CH]=CC(=O)O | 5.248 |

CSC=CC=CC=O

| bond | radicals formed | bond dissociation enthalpy (eV) |
| --- | --- | --- |
| C-S | methyl radical, [CH3] + O=CC=CC=C[S] | 2.827 |
| C-S | C[S] + [CH]=CC=CC=O | 3.774 |
| C-H | CSC=CC=C[C]=O + hydrogen atom, [H] | 3.870 |
| C-H | [CH2]SC=CC=CC=O + hydrogen atom, [H] | 4.073 |
| C-C | [CH]=CC=CSC + formyl radical, [CH]=O | 4.258 |
| C-H | CSC=C[C]=CC=O + hydrogen atom, [H] | 4.329 |
| C-H | CSC=[C]C=CC=O + hydrogen atom, [H] | 4.400 |
| C-H | CS[C]=CC=CC=O + hydrogen atom, [H] | 4.502 |
| C-H | CSC=CC=[C]C=O + hydrogen atom, [H] | 4.866 |
| C-C | [CH]=CSC + [CH]=CC=O | 5.191 |

C[Si](C)(C)C=CC=CBr

| bond | radicals formed | bond dissociation enthalpy (eV) |
| --- | --- | --- |
| C-Br | [CH]=CC=C[Si](C)(C)C + bromine atom, [Br] | 3.505 |
| C-Si | methyl radical, [CH3] + C[Si](C)C=CC=CBr | 3.894 |
| C-H | C[Si](C)(C)C=[C]C=CBr + hydrogen atom, [H] | 4.155 |
| C-H | C[Si](C)(C)C=C[C]=CBr + hydrogen atom, [H] | 4.323 |
| C-H | [CH2][Si](C)(C)C=CC=CBr + hydrogen atom, [H] | 4.402 |
| C-Si | C[Si](C)C + [CH]=CC=CBr | 4.427 |
| C-H | C[Si](C)(C)[C]=CC=CBr + hydrogen atom, [H] | 4.455 |
| C-H | C[Si](C)(C)C=CC=[C]Br + hydrogen atom, [H] | 4.728 |
| C-C | [CH]=C[Si](C)(C)C + [CH]=CBr | 4.842 |

C[Si](C)(C)C=CC=CC(F)F

| bond | radicals formed | bond dissociation enthalpy (eV) |
| --- | --- | --- |
| C-H | C[Si](C)(C)C=CC=C[C](F)F + hydrogen atom, [H] | 3.707 |
| C-Si | methyl radical, [CH3] + C[Si](C)C=CC=CC(F)F | 3.960 |
| C-H | C[Si](C)(C)C=[C]C=CC(F)F + hydrogen atom, [H] | 4.236 |
| C-F | C[Si](C)(C)C=CC=C[CH]F + fluorine atom, [F] | 4.361 |
| C-H | [CH2][Si](C)(C)C=CC=CC(F)F + hydrogen atom, [H] | 4.399 |
| C-H | C[Si](C)(C)C=C[C]=CC(F)F + hydrogen atom, [H] | 4.411 |
| C-Si | C[Si](C)C + [CH]=CC=CC(F)F | 4.479 |
| C-H | C[Si](C)(C)[C]=CC=CC(F)F + hydrogen atom, [H] | 4.481 |
| C-C | [CH]=CC=C[Si](C)(C)C + F[CH]F | 4.622 |
| C-H | C[Si](C)(C)C=CC=[C]C(F)F + hydrogen atom, [H] | 4.906 |
| C-C | [CH]=C[Si](C)(C)C + [CH]=CC(F)F | 4.963 |

C[Si](C)(C)C=CC=CC1CC1

| bond | radicals formed | bond dissociation enthalpy (eV) |
| --- | --- | --- |
| C-H | C[Si](C)(C)C=CC=C[C]1CC1 + hydrogen atom, [H] | 3.863 |
| C-Si | methyl radical, [CH3] + C[Si](C)C=CC=CC1CC1 | 3.926 |
| C-H | C[Si](C)(C)C=[C]C=CC1CC1 + hydrogen atom, [H] | 4.245 |
| C-H | C[Si](C)(C)C=C[C]=CC1CC1 + hydrogen atom, [H] | 4.361 |
| C-H | [CH2][Si](C)(C)C=CC=CC1CC1 + hydrogen atom, [H] | 4.394 |
| C-H | C[Si](C)(C)[C]=CC=CC1CC1 + hydrogen atom, [H] | 4.480 |
| C-Si | C[Si](C)C + [CH]=CC=CC1CC1 | 4.500 |
| C-H | C[Si](C)(C)C=CC=[C]C1CC1 + hydrogen atom, [H] | 4.652 |
| C-H | C[Si](C)(C)C=CC=CC1[CH]C1 + hydrogen atom, [H] | 4.695 |
| C-C | [CH]=CC=C[Si](C)(C)C + [CH]1CC1 | 4.838 |
| C-C | [CH]=C[Si](C)(C)C + [CH]=CC1CC1 | 4.901 |

C[Si](C)(C)C=CC=CC=O

| bond | radicals formed | bond dissociation enthalpy (eV) |
| --- | --- | --- |
| C-Si | methyl radical, [CH3] + C[Si](C)C=CC=CC=O | 3.862 |
| C-H | C[Si](C)(C)C=CC=C[C]=O + hydrogen atom, [H] | 3.922 |
| C-H | C[Si](C)(C)C=[C]C=CC=O + hydrogen atom, [H] | 4.044 |
| C-C | [CH]=CC=C[Si](C)(C)C + formyl radical, [CH]=O | 4.266 |
| C-H | C[Si](C)(C)C=C[C]=CC=O + hydrogen atom, [H] | 4.369 |
| C-H | [CH2][Si](C)(C)C=CC=CC=O + hydrogen atom, [H] | 4.406 |
| C-Si | C[Si](C)C + [CH]=CC=CC=O | 4.438 |
| C-H | C[Si](C)(C)[C]=CC=CC=O + hydrogen atom, [H] | 4.455 |
| C-H | C[Si](C)(C)C=CC=[C]C=O + hydrogen atom, [H] | 4.794 |
| C-C | [CH]=C[Si](C)(C)C + [CH]=CC=O | 4.960 |

C[Si](C)(C)C=CC=CCCl

| bond | radicals formed | bond dissociation enthalpy (eV) |
| --- | --- | --- |
| C-Cl | [CH2]C=CC=C[Si](C)(C)C + chlorine atom, [Cl] | 2.729 |
| C-H | C[Si](C)(C)C=CC=C[CH]Cl + hydrogen atom, [H] | 3.404 |
| C-Si | methyl radical, [CH3] + C[Si](C)C=CC=CCCl | 3.877 |
| C-H | C[Si](C)(C)C=[C]C=CCCl + hydrogen atom, [H] | 4.110 |
| C-C | [CH]=CC=C[Si](C)(C)C + [CH2]Cl | 4.325 |
| C-H | C[Si](C)(C)C=C[C]=CCCl + hydrogen atom, [H] | 4.370 |
| C-H | [CH2][Si](C)(C)C=CC=CCCl + hydrogen atom, [H] | 4.400 |
| C-Si | C[Si](C)C + [CH]=CC=CCCl | 4.428 |
| C-H | C[Si](C)(C)[C]=CC=CCCl + hydrogen atom, [H] | 4.434 |
| C-H | C[Si](C)(C)C=CC=[C]CCl + hydrogen atom, [H] | 4.738 |
| C-C | [CH]=C[Si](C)(C)C + [CH]=CCCl | 4.909 |

Cc1ccc(C=CC=CBr)cc1

| bond | radicals formed | bond dissociation enthalpy (eV) |
| --- | --- | --- |
| C-Br | [CH]=CC=Cc1ccc(C)cc1 + bromine atom, [Br] | 3.545 |
| C-H | [CH2]c1ccc(C=CC=CBr)cc1 + hydrogen atom, [H] | 3.787 |
| C-H | Cc1ccc(C=C[C]=CBr)cc1 + hydrogen atom, [H] | 4.259 |
| C-H | Cc1ccc(C=[C]C=CBr)cc1 + hydrogen atom, [H] | 4.414 |
| C-C | methyl radical, [CH3] + BrC=CC=Cc1cc[c]cc1 | 4.493 |
| C-H | Cc1ccc([C]=CC=CBr)cc1 + hydrogen atom, [H] | 4.588 |
| C-H | Cc1ccc(C=CC=[C]Br)cc1 + hydrogen atom, [H] | 4.748 |
| C-H | Cc1c[c]c(C=CC=CBr)cc1 + hydrogen atom, [H] | 4.863 |
| C-H | Cc1[c]cc(C=CC=CBr)cc1 + hydrogen atom, [H] | 4.880 |
| C-C | [CH]=Cc1ccc(C)cc1 + [CH]=CBr | 5.069 |
| C-C | Cc1cc[c]cc1 + [CH]=CC=CBr | 5.151 |